**Computed geometry (gas phase, Å, at the energy minimum)**

N#C[C@H]1C[C@@H](F)CCS1, C6H8FNS:

17
C6H8FNS
H -0.85 -0.73 -1.94
H -1.83 0.33 0.21
C 0.02 -0.10 -1.80
C 0.06 0.18 1.22
H 0.55 1.82 -0.97
S 1.31 -1.04 -0.95
H 0.96 0.78 1.35
C -0.90 0.90 0.30
C 1.32 -1.91 1.56
H -0.41 0.04 2.19
C 0.44 -1.19 0.64
H 0.43 0.12 -2.79
H -0.45 -1.79 0.49
H -1.08 1.74 -1.65
N 2.01 -2.46 2.30
C -0.34 1.19 -1.07
F -1.24 2.11 0.90

Rotational constants (GHz): 2.091, 1.062, 0.741

CCOc1nc(O)nc(OCC=O)n1, C7H9N3O4:

23
C7H9N3O4
H -1.17 -1.11 -4.04
H -2.39 3.12 1.06
H 3.90 -1.01 1.29
C 0.09 0.18 0.57
C -0.27 -1.13 -3.39
N 1.18 0.33 1.31
O 0.57 -0.28 -3.46
C -2.19 2.59 1.99
N -0.08 -0.68 -0.44
O 0.95 -2.32 -1.66
N 2.15 -1.38 -0.02
O 3.28 -0.38 1.66
H -0.17 -3.23 -3.06
H -0.04 2.54 1.70
H -3.00 1.89 2.17
H -2.16 3.31 2.80
O -0.98 0.92 0.83
C -0.87 1.87 1.91
C 0.99 -1.42 -0.68
C -0.21 -2.32 -2.46
C 2.16 -0.49 0.95
H -1.12 -2.33 -1.86
H -0.64 1.33 2.83

Rotational constants (GHz): 0.893, 0.500, 0.353

OCCCCCB(O)O, C5H13BO3:

22
C5H13BO3
H 2.78 0.61 -0.90
H -1.36 -1.30 -0.25
C 2.08 -0.13 -1.29
C -1.60 -0.65 0.60
H -2.44 -1.12 1.12
C 0.86 -0.02 0.93
H -3.32 2.22 0.28
H -0.19 -1.59 1.94
H 0.64 0.97 0.51
C -0.40 -0.59 1.56
H 1.62 0.15 1.70
H 2.21 -1.58 0.26
H -0.67 0.02 2.43
H -0.67 1.04 -1.30
O 1.01 0.53 -1.99
H 1.39 1.11 -2.66
O -3.15 1.36 0.67
H 0.69 -1.55 -0.60
C 1.46 -0.91 -0.16
O -1.46 1.46 -0.93
H 2.61 -0.79 -1.98
B -2.07 0.77 0.07

Rotational constants (GHz): 2.347, 1.012, 0.774

C#CC(=O)CCl, C4H3ClO:

9
C4H3ClO
O -0.48 -0.05 1.95
Cl -0.83 1.52 -1.38
C 1.11 -0.28 0.26
H 3.19 -0.73 -0.54
C 2.21 -0.52 -0.17
H -2.21 0.52 0.24
H -1.47 -0.67 -0.86
C -0.22 -0.03 0.76
C -1.30 0.23 -0.27

Rotational constants (GHz): 4.066, 2.218, 1.527

C[Si](C)(C)[C@H](Cl)CS(C)(=O)=O, C6H15ClO2SSi:

26
C6H15ClO2SSi
H 1.21 -2.25 -4.00
H 0.03 3.15 2.38
H 1.47 2.69 1.47
C 0.66 -1.57 -3.36
H 1.03 -0.55 -3.45
H -0.05 -1.77 0.28
H -0.41 -1.63 -3.58
S 0.94 -2.16 -1.72
H 0.07 3.36 0.63
C -0.08 -1.16 -0.63
H -2.63 1.47 1.93
H 1.52 0.21 -0.27
C -2.16 1.00 1.06
Si -0.31 0.99 1.24
O 2.31 -1.90 -1.38
O 0.42 -3.49 -1.64
Cl 0.06 1.34 -1.72
H -2.47 1.56 0.18
C 0.43 0.23 -0.34
H -0.19 -1.10 2.59
H -1.09 -1.17 -1.02
C 0.38 2.71 1.44
H 1.31 -0.19 2.70
H -2.56 -0.01 0.99
H -0.11 0.33 3.60
C 0.23 -0.10 2.66

Rotational constants (GHz): 1.157, 0.433, 0.379

FC(F)(F)C1(SC2CCOCC2)CCCCC1, C12H19F3OS:

36
C12H19F3OS
C -1.10 -2.61 0.87
C 2.44 2.17 0.08
H 3.23 0.15 0.06
H -0.64 0.73 -1.68
H -3.54 -0.56 3.00
H 1.25 2.05 -2.70
O -3.16 -2.33 2.13
H 1.20 3.90 -0.32
H 3.42 2.57 0.36
H -3.58 -0.53 1.23
H 1.87 2.07 1.00
C -2.59 -2.92 0.98
F 1.53 -0.35 -3.01
H -0.59 -3.05 1.73
C 1.30 -0.92 -1.81
C -0.88 -1.10 0.86
C 0.75 2.39 -1.79
H -3.11 -2.55 0.08
H 3.07 0.88 -1.52
C 1.73 3.13 -0.88
H -0.33 1.52 -0.15
C 2.60 0.79 -0.54
H -0.05 3.05 -2.12
C 0.14 1.18 -1.07
F 2.30 -1.79 -1.61
H -1.53 0.61 2.01
S 0.89 -0.70 0.88
H -0.69 -3.06 -0.04
C -1.59 -0.48 2.06
F 0.17 -1.63 -1.94
H 2.47 3.65 -1.50
C -3.04 -0.93 2.10
H -1.30 -0.69 -0.06
H -1.09 -0.80 2.98
C 1.21 0.13 -0.71
H -2.76 -3.99 1.06

Rotational constants (GHz): 0.691, 0.281, 0.240